Distorted molecules, calculated positions (Å) and forces (eV/Å, ±0.009). Atoms in the order of the SMILES, hydrogens last

O=CC1=C[C@H]1C(=O)O

Energy above the relaxed shape: 0.684 eV

{"atoms": ["O", "C", "C", "C", "C", "C", "O", "O", "H", "H", "H", "H"],
 "positions": [[2.337, -0.515, 1.508], [1.233, -0.954, 1.682], [0.157, -0.799, 0.648], [-1.066, -1.099, 0.368], [-0.162, -0.253, -0.757], [-0.417, 1.152, -0.817], [-0.838, 1.819, 0.038], [-0.03, 1.617, -2.004], [0.914, -1.386, 2.562], [-2.035, -1.41, 0.464], [0.194, -0.786, -1.583], [-0.257, 2.611, -2.082]],
 "forces": [[0.617, -0.059, 0.092], [-0.389, 1.75, -2.911], [0.357, -0.402, 0.007], [2.742, 1.95, -1.99], [-0.934, -2.637, 3.695], [1.179, -0.548, -2.178], [-1.611, 2.21, 2.831], [-0.333, 2.627, -1.545], [-0.634, -1.266, 2.206], [-1.881, -0.754, 0.348], [0.363, -0.512, -1.056], [0.523, -2.36, 0.501]]}

CC(=O)/C=C/CS

Energy above the relaxed shape: 4.151 eV

{"atoms": ["C", "C", "O", "C", "C", "C", "S", "H", "H", "H", "H", "H", "H", "H", "H"],
 "positions": [[-0.452, -2.305, 0.063], [-0.42, -1.236, -1.016], [-0.386, -1.603, -2.203], [-0.196, 0.069, -0.727], [-0.184, 0.696, 0.395], [0.08, 2.089, 0.591], [1.372, 2.224, 1.476], [-1.461, -2.108, 0.726], [0.384, -2.332, 0.561], [-0.711, -3.186, -0.234], [-0.104, 0.605, -1.853], [-0.14, 0.049, 1.135], [-0.465, 2.574, 1.419], [0.049, 2.662, -0.382], [2.487, 1.632, 0.489]],
 "forces": [[-6.487, 5.748, 0.596], [0.758, -5.91, -1.705], [-0.527, 0.269, 0.865], [0.174, 4.82, -6.413], [-0.814, 1.436, -1.343], [-4.985, 1.231, -3.726], [10.584, -0.066, 2.138], [2.759, 0.075, -0.806], [4.301, 0.117, 3.2], [-0.963, -5.263, -2.747], [-0.234, -0.792, 3.269], [-0.288, -2.316, 4.355], [-1.77, -0.129, -0.977], [-0.274, -0.376, 1.167], [-2.233, 1.156, 2.129]]}

CC(=O)Cc1c[nH]c(=O)nc1N

Energy above the relaxed shape: 0.371 eV

{"atoms": ["C", "C", "O", "C", "C", "C", "N", "C", "O", "N", "C", "N", "H", "H", "H", "H", "H", "H", "H", "H", "H"],
 "positions": [[0.045, 2.232, 1.84], [1.03, 1.38, 1.121], [1.993, 1.807, 0.554], [0.879, -0.135, 1.205], [-0.026, -0.59, 0.036], [-1.306, -1.081, 0.207], [-1.979, -1.483, -0.828], [-1.478, -1.546, -2.161], [-2.219, -2.026, -3.035], [-0.195, -1.104, -2.319], [0.496, -0.637, -1.315], [1.713, -0.217, -1.567], [-0.991, 1.957, 1.511], [0.218, 3.299, 1.566], [0.099, 2.091, 2.894], [0.331, -0.434, 2.134], [1.842, -0.653, 1.186], [-1.752, -1.088, 1.171], [-2.932, -1.85, -0.755], [2.198, 0.375, -0.935], [1.985, -0.185, -2.534]],
 "forces": [[-1.263, 1.071, -1.698], [0.083, -1.541, 1.296], [1.047, 1.055, -0.988], [-2.028, -0.585, 0.057], [0.331, -0.282, 0.627], [2.944, 1.59, 0.953], [-2.452, -1.295, -2.252], [-0.494, -0.787, -0.634], [1.247, 0.958, 1.411], [-0.842, -0.399, -1.076], [-1.894, -0.326, 1.057], [1.543, 0.248, -0.801], [0.808, 0.177, 0.339], [-0.103, -0.828, 0.364], [0.15, -0.149, 0.809], [0.545, 0.333, -0.539], [-0.097, 0.322, -0.089], [-0.434, -0.169, 0.553], [0.657, 0.27, 0.056], [0.311, 0.409, 0.542], [-0.06, -0.068, 0.011]]}